Tautomers (computed, gas phase, 298.15 K, ±2 kJ/mol):

tautomer A: tautomer B; ΔH (A to B) (kJ/mol); ΔG (A to B) (kJ/mol); B at equilibrium (%)
COC(=O)c1cc([N+](=O)[O-])n[nH]1: COC(=O)C1C=C([N+](=O)[O-])N=N1; 150; 148; <1
COC(=O)c1cc([N+](=O)[O-])n[nH]1: COC(=O)c1cc([N+](=O)[O-])[nH]n1; 10; 11; 1
COC(=O)c1cc([N+](=O)[O-])n[nH]1: COC(O)=C1C=C([N+](=O)[O-])N=N1; 125; 126; <1
COC(=O)c1cc([N+](=O)[O-])n[nH]1: COC(=O)C1=CC([N+](=O)[O-])N=N1; 145; 143; <1